Computed forces (±0.009 eV/Å), one bond to hydrogen stretched or pressed. Atoms in the order of the SMILES, hydrogens last

molecule	bond	relaxed length (Å)	length (Å)	force on H, away from its neighbour (eV/Å)	energy above the relaxed shape (eV)
Fc1ccc([C@H]2CCC=C[C@H]2F)cc1	C9–H22	1.09	0.95	6.61	0.38
N#CC=C=CCc1cccs1	C8–H16	1.08	1.30	-4.22	0.56
C[S@](=O)/C=C\c1cccc(CC(=O)O)c1	C1–H17	1.09	1.19	-2.70	0.16
C=C(C)[C@H](N)C(=O)NCc1ccccc1	C13–H29	1.08	0.99	3.94	0.16
C=CO[C@H](C=C)Oc1ccccc1	C6–H20	1.08	1.30	-4.28	0.57
C/N=C(\COc1ccccc1)c1ccccc1	C4–H21	1.09	1.41	-4.39	0.98